Computed reaction enthalpies from bond strengths (isolated molecules, 298.15 K, bond dissociation enthalpies in kcal/mol, ±0.6 kcal/mol)

CS(=O)(=O)c1cccc(NCC2CC2)c1 + hydrogen peroxide, OO -> CS(=O)(=O)O + Oc1cccc(NCC2CC2)c1; broken S-C in CS(=O)(=O)c1cccc(NCC2CC2)c1 83.9, O-O in hydrogen peroxide, OO 50.1; formed S-O in CS(=O)(=O)O 90.4, C-O in Oc1cccc(NCC2CC2)c1 111.6; ΔH 134.0 - 202.0 = -68.0 kcal/mol